Enthalpies of homolysis of CC(=O)OC(CCCO)C(=O)O, calculated (isolated molecules, 298.15 K, from a machine-learned potential, ±0.02 eV)

bond	radicals formed	enthalpy of homolysis (eV)
C-C	methyl radical, [CH3] + O=[C]OC(CCCO)C(=O)O	4.152
C-O	acetyl radical, C[C]=O + [O]C(CCCO)C(=O)O	4.377
C-O	CC([O])=O + O=C(O)[CH]CCCO	3.520
C-C	CC(=O)O[CH]C(=O)O + [CH2]CCO	3.642
C-C	[CH2]C(OC(C)=O)C(=O)O + [CH2]CO	3.944
C-C	[CH2]CC(OC(C)=O)C(=O)O + [CH2]O	3.750
C-O	[CH2]CCC(OC(C)=O)C(=O)O + hydroxyl radical, [OH]	4.069
C-C	CC(=O)O[CH]CCCO + O=[C]O	3.840
C-O	CC(=O)OC([C]=O)CCCO + hydroxyl radical, [OH]	4.695
C-H	[CH2]C(=O)OC(CCCO)C(=O)O + hydrogen atom, [H]	4.280
C-H	CC(=O)O[C](CCCO)C(=O)O + hydrogen atom, [H]	4.066
C-H	CC(=O)OC([CH]CCO)C(=O)O + hydrogen atom, [H]	4.317
C-H	CC(=O)OC(C[CH]CO)C(=O)O + hydrogen atom, [H]	4.274
C-H	CC(=O)OC(CC[CH]O)C(=O)O + hydrogen atom, [H]	4.072
O-H	CC(=O)OC(CCC[O])C(=O)O + hydrogen atom, [H]	4.551
O-H	CC(=O)OC(CCCO)C([O])=O + hydrogen atom, [H]	4.750